# Tautomers, calculated (gas phase, 298.15 K, ±0.5 kcal/mol)

tautomer A: tautomer B | ΔH (A to B) (kcal/mol) | ΔG (A to B) (kcal/mol) | B at equilibrium (%)
OB(O)N1CCc2nc[nH]c21: OB(O)N1CCc2[nH]cnc21 | -4.7 | -4.1 | >99
C=C(O)c1ccc2ccc(S(C)(=O)=O)nc2c1: CC(=O)c1ccc2ccc(S(C)(=O)=O)nc2c1 | -11.9 | -12.2 | >99
c1coc(-c2cc[nH]n2)c1: c1coc(-c2ccn[nH]2)c1 | 0.0 | -0.1 | 53
O=CCC(=O)C1=CC=CC(=S)C1: O=CCC(=O)c1cccc(S)c1 | -23.7 | -23.7 | >99
O=C(C=CO)c1cccc(S)c1: O=CCC(=O)c1cccc(S)c1 | 4.6 | 3.5 | <1
O=CC=C(O)c1cccc(S)c1: O=CCC(=O)c1cccc(S)c1 | 4.1 | 2.9 | <1
O=C(C=CO)C1=CC=CC(=S)C1: O=CCC(=O)c1cccc(S)c1 | -19.6 | -20.6 | >99
[N-]=[N+]=CC1CC(=[N+]([O-])O)CO1: [N-]=[N+]=CC1CC([N+](=O)[O-])CO1 | -11.5 | -11.3 | >99
O=NCc1cncnc1: ON=Cc1cncnc1 | -18.2 | -17.8 | >99
C=C1CC(=N)NC(C(=O)O)=N1: Cc1cc(N)nc(C(=O)O)n1 | -20.6 | -21.4 | >99
C=C1C=C(N)NC(C(=O)O)=N1: Cc1cc(N)nc(C(=O)O)n1 | -21.7 | -22.2 | >99
C=C1CC(=N)N=C(C(=O)O)N1: Cc1cc(N)nc(C(=O)O)n1 | -22.5 | -23.2 | >99
Cc1cc(=N)nc(C(=O)O)[nH]1: Cc1cc(N)nc(C(=O)O)n1 | -12.4 | -12.8 | >99
C=CCCC#CCC(=C)O: C=CCCC#CCC(C)=O | -10.9 | -11.6 | >99
C=CCCC#CC=C(C)O: C=CCCC#CCC(C)=O | -1.5 | -2.3 | 98